Enthalpies of isomers, calculated (gas phase, 298.15 K)

C15H14N4O (±0.9 kcal/mol):

{"isomer": "CC(=O)Nc1cc[nH]c1Cc1cnnc2ccccc12", "relative_enthalpy_kcal_per_mol": 0.0}
{"isomer": "NNc1cccnc1OCc1cccc2ncccc12", "relative_enthalpy_kcal_per_mol": 12.2}
{"isomer": "C[C@@](/C=N/c1ccccc1)(c1ccc[nH]1)c1nnco1", "relative_enthalpy_kcal_per_mol": 21.0}
{"isomer": "C[C@@H](c1cncnn1)c1cc2ccccc2cc1NO", "relative_enthalpy_kcal_per_mol": 43.7}

C9H8FNO2 (±0.6 kcal/mol):

{"isomer": "NC(=O)CC(=O)c1cccc(F)c1", "relative_enthalpy_kcal_per_mol": 0.0}
{"isomer": "NC(=O)c1cccc(C(=O)CF)c1", "relative_enthalpy_kcal_per_mol": 5.3}
{"isomer": "O=Cc1cccc(C(=O)NCF)c1", "relative_enthalpy_kcal_per_mol": 7.6}
{"isomer": "O=CCNC(=O)c1cccc(F)c1", "relative_enthalpy_kcal_per_mol": 11.1}
{"isomer": "O=C[C@@H](F)NC(=O)c1ccccc1", "relative_enthalpy_kcal_per_mol": 11.7}
{"isomer": "Nc1ccc(C(=O)C(=O)CF)cc1", "relative_enthalpy_kcal_per_mol": 22.1}
{"isomer": "O=C(CF)CC(=O)c1ccncc1", "relative_enthalpy_kcal_per_mol": 26.8}
{"isomer": "O=[N+]([O-])c1cccc(/C=C/CF)c1", "relative_enthalpy_kcal_per_mol": 87.3}

C7H8N2 (±0.19 kcal/mol):

{"isomer": "CC#CC/N=C/CC#N", "relative_enthalpy_kcal_per_mol": 0.0}
{"isomer": "CC#CC/N=C\\CC#N", "relative_enthalpy_kcal_per_mol": 2.4}

C7H10O2 (±0.19 kcal/mol):

{"isomer": "C=C/C=C(/C=O)COC", "relative_enthalpy_kcal_per_mol": 0.0}
{"isomer": "C=C/C=C(\\C=O)COC", "relative_enthalpy_kcal_per_mol": 1.0}